Calculated bond lengths and angles (gas phase, atoms numbered as in the SMILES, hydrogens last):

CC(=O)N[C@]12CCCC[C@H]1C[C@H]([N+](=O)[O-])[C@@H](S(N)(=O)=O)C2

bond: length (Å)
- C1-C2: 1.511
- C2=O3: 1.218
- C2-N4: 1.363
- N4-C5: 1.467
- C5-C6: 1.536
- C6-C7: 1.524
- C7-C8: 1.523
- C8-C9: 1.523
- C9-C10: 1.530
- C10-C11: 1.528
- C11-C12: 1.526
- C12-N13: 1.508
- N13=O14: 1.222
- N13-O15: 1.220
- C12-C16: 1.525
- C16-S17: 1.793
- S17-N18: 1.633
- S17=O19: 1.431
- S17=O20: 1.426
- C16-C21: 1.531
- C10-C5: 1.539
- C21-C5: 1.533

angle: value (degrees)
- C1-C2-O3: 121.7
- C1-C2-N4: 115.1
- O3-C2-N4: 123.2
- C2-N4-C5: 125.1
- N4-C5-C6: 109.5
- N4-C5-C10: 106.7
- N4-C5-C21: 109.7
- C6-C5-C10: 110.2
- C6-C5-C21: 110.7
- C10-C5-C21: 109.8
- C5-C6-C7: 113.5
- C6-C7-C8: 110.8
- C7-C8-C9: 110.6
- C8-C9-C10: 111.8

CC(=O)N[C@]12CCCC[C@H]1C[C@@H]([N+](=O)[O-])[C@H](S(N)(=O)=O)C2

bond: length (Å)
- C1-C2: 1.511
- C2=O3: 1.219
- C2-N4: 1.362
- N4-C5: 1.465
- C5-C6: 1.536
- C6-C7: 1.525
- C7-C8: 1.525
- C8-C9: 1.527
- C9-C10: 1.534
- C10-C11: 1.526
- C11-C12: 1.523
- C12-N13: 1.507
- N13=O14: 1.222
- N13-O15: 1.219
- C12-C16: 1.523
- C16-S17: 1.794
- S17-N18: 1.632
- S17=O19: 1.430
- S17=O20: 1.426
- C16-C21: 1.529
- C10-C5: 1.539
- C21-C5: 1.535

angle: value (degrees)
- C1-C2-O3: 121.8
- C1-C2-N4: 115.0
- O3-C2-N4: 123.2
- C2-N4-C5: 125.1
- N4-C5-C6: 110.1
- N4-C5-C10: 106.6
- N4-C5-C21: 107.9
- C6-C5-C10: 110.4
- C6-C5-C21: 112.0
- C10-C5-C21: 109.7
- C5-C6-C7: 112.0
- C6-C7-C8: 111.3
- C7-C8-C9: 111.1
- C8-C9-C10: 112.5

CC(=O)N[C@]12CCCC[C@H]1CC[C@H](CN[C@@H]1NC[C@@H]1C(C)(C)C)C2

bond: length (Å)
- C1-C2: 1.513
- C2=O3: 1.221
- C2-N4: 1.356
- N4-C5: 1.471
- C5-C6: 1.535
- C6-C7: 1.524
- C7-C8: 1.525
- C8-C9: 1.527
- C9-C10: 1.534
- C10-C11: 1.529
- C11-C12: 1.523
- C12-C13: 1.523
- C13-C14: 1.531
- C14-N15: 1.462
- N15-C16: 1.439
- C16-N17: 1.477
- N17-C18: 1.480
- C18-C19: 1.545
- C19-C20: 1.533
- C20-C21: 1.529
- C20-C22: 1.529
- C20-C23: 1.531
- C13-C24: 1.525
- C10-C5: 1.542
- C19-C16: 1.562
- C24-C5: 1.534

angle: value (degrees)
- C1-C2-O3: 121.1
- C1-C2-N4: 115.2
- O3-C2-N4: 123.7
- C2-N4-C5: 125.7
- N4-C5-C6: 109.6
- N4-C5-C10: 106.2
- N4-C5-C24: 108.2
- C6-C5-C10: 110.5
- C6-C5-C24: 111.8
- C10-C5-C24: 110.3
- C5-C6-C7: 112.4
- C6-C7-C8: 111.2
- C7-C8-C9: 110.9
- C8-C9-C10: 112.6